Proton affinities (calculated, isolated molecules, 298.15 K, ±0.6 kcal/mol)

SN1CCC(Cc2ccccc2)C1:

| ion formed | atom | proton affinity (kcal/mol) |
| --- | --- | --- |
| S[NH+]1CCC(Cc2ccccc2)C1 | N | 224.4 |
| [SH2+]N1CCC(Cc2ccccc2)C1 | S | 195.6 |

Cc1cocc1CC(=O)c1nnc(O)c2cccnc12:

| ion formed | atom | proton affinity (kcal/mol) |
| --- | --- | --- |
| Cc1cocc1CC(=O)c1[nH+]nc(O)c2cccnc12 | N | 227.2 |
| Cc1cocc1CC(=O)c1nnc(O)c2ccc[nH+]c12 | N | 226.3 |
| Cc1cocc1CC(=[OH+])c1nnc(O)c2cccnc12 | O | 221.6 |
| Cc1cocc1CC(=O)c1n[nH+]c(O)c2cccnc12 | N | 217.3 |
| Cc1cocc1CC(=O)c1nnc([OH2+])c2cccnc12 | O | 166.6 |

CC(=O)OCNC(=O)C(N)CO:

| ion formed | atom | proton affinity (kcal/mol) |
| --- | --- | --- |
| CC(=O)OCNC(=O)C([NH3+])CO | N | 224.3 |
| CC(=O)OCNC(=[OH+])C(N)CO | O | 222.0 |

C#CC1CCN(OC)C(=O)C1:

| ion formed | atom | proton affinity (kcal/mol) |
| --- | --- | --- |
| C#CC1CCN(OC)C(=[OH+])C1 | O | 218.5 |